**Conformers of COc1ccc(COC[Si](C)(C)C)cc1 (computed, isolated molecules, atoms numbered as in the SMILES, hydrogens last, machine-learned potential, ±0.1 kcal/mol)**

conformer	shape	ΔE (kcal/mol)
1	C1-O2-C3-C4 0°; C5-C6-C7-O8 -129°; C6-C7-O8-C9 68°; C7-O8-C9-Si10 -175°; O8-C9-Si10-C11 -58°	0.00
2	C1-O2-C3-C4 -180°; C5-C6-C7-O8 51°; C6-C7-O8-C9 69°; C7-O8-C9-Si10 -171°; O8-C9-Si10-C11 -178°	0.02
3	C1-O2-C3-C4 -179°; C5-C6-C7-O8 -130°; C6-C7-O8-C9 69°; C7-O8-C9-Si10 -172°; O8-C9-Si10-C11 -56°	0.18
4	C1-O2-C3-C4 180°; C5-C6-C7-O8 -94°; C6-C7-O8-C9 -179°; C7-O8-C9-Si10 179°; O8-C9-Si10-C11 -179°	0.83
5	C1-O2-C3-C4 1°; C5-C6-C7-O8 138°; C6-C7-O8-C9 178°; C7-O8-C9-Si10 -176°; O8-C9-Si10-C11 -179°	0.93